## Conformers, calculated (gas phase, atoms numbered as in the SMILES, hydrogens last, machine-learned potential, ±0.1 kcal/mol)

### C=C/N=C\C=C/c1ccco1

| conformer | shape | ΔE (kcal/mol) |
| --- | --- | --- |
| 1 | C1-C2-N3-C4 -177°; N3-C4-C5-C6 -176°; C5-C6-C7-C8 -178° | 0.00 |
| 2 | C1-C2-N3-C4 -170°; N3-C4-C5-C6 -164°; C5-C6-C7-C8 23° | 0.37 |

### C=C/N=C\C=C\c1ccco1

| conformer | shape | ΔE (kcal/mol) |
| --- | --- | --- |
| 1 | C1-C2-N3-C4 179°; N3-C4-C5-C6 179°; C5-C6-C7-C8 180° | 0.00 |
| 2 | C1-C2-N3-C4 180°; N3-C4-C5-C6 180°; C5-C6-C7-C8 -1° | 1.35 |
| 3 | C1-C2-N3-C4 64°; N3-C4-C5-C6 -179°; C5-C6-C7-C8 0° | 2.01 |
| 4 | C1-C2-N3-C4 -157°; N3-C4-C5-C6 34°; C5-C6-C7-C8 -178° | 3.30 |

### C=C(C)[C@@H](O)CC(=O)CC(C)=O

| conformer | shape | ΔE (kcal/mol) |
| --- | --- | --- |
| 1 | C1-C2-C4-O5 1°; C2-C4-O5-H19 49°; C2-C4-C6-C7 -57°; C4-C6-C7-O8 106°; C6-C7-C9-C10 110°; hydrogen bond O5-H···O12 1.92 Å | 0.00 |
| 2 | C1-C2-C4-O5 -9°; C2-C4-O5-H19 -174°; C2-C4-C6-C7 177°; C4-C6-C7-O8 7°; C6-C7-C9-C10 87°; hydrogen bond O5-H···O8 2.09 Å | 0.12 |
| 3 | C1-C2-C4-O5 -17°; C2-C4-O5-H19 80°; C2-C4-C6-C7 -66°; C4-C6-C7-O8 -40°; C6-C7-C9-C10 -78°; hydrogen bond O5-H···O8 1.95 Å | 0.16 |
| 4 | C1-C2-C4-O5 -6°; C2-C4-O5-H19 -175°; C2-C4-C6-C7 177°; C4-C6-C7-O8 9°; C6-C7-C9-C10 80°; hydrogen bond O5-H···O8 2.06 Å | 0.68 |
| 5 | C1-C2-C4-O5 127°; C2-C4-O5-H19 -57°; C2-C4-C6-C7 71°; C4-C6-C7-O8 30°; C6-C7-C9-C10 81° | 1.32 |